Conformers (calculated, isolated molecules, atoms numbered as in the SMILES, hydrogens last, ±0.1 kcal/mol):

C#C[C@@]1(OCOC(F)(F)F)CCCNC1

conformer: shape, relative energy (kcal/mol)
- 1: C2-C3-O4-C5 -56°; C3-O4-C5-O6 -85°; O4-C5-O6-C7 -84°; C5-O6-C7-F8 -178°; C2 on C3 equatorial; O4 on C3 axial, 0.00
- 2: C2-C3-O4-C5 56°; C3-O4-C5-O6 81°; O4-C5-O6-C7 77°; C5-O6-C7-F8 54°; C2 on C3 axial; O4 on C3 equatorial, 0.63
- 3: C2-C3-O4-C5 56°; C3-O4-C5-O6 81°; O4-C5-O6-C7 75°; C5-O6-C7-F8 -68°; C2 on C3 axial; O4 on C3 equatorial, 1.62
- 4: C2-C3-O4-C5 55°; C3-O4-C5-O6 85°; O4-C5-O6-C7 -158°; C5-O6-C7-F8 -55°; C2 on C3 axial; O4 on C3 equatorial, 1.79
- 5: C2-C3-O4-C5 -47°; C3-O4-C5-O6 -80°; O4-C5-O6-C7 157°; C5-O6-C7-F8 56°; C2 on C3 axial; O4 on C3 equatorial, 1.87

C#C[C@@]1(OCc2cnsc2)c2nncc(Cl)c2C[C@H]1C(F)F

- 1: C2-C3-O4-C5 74°; C3-O4-C5-C6 96°; O4-C5-C6-C7 51°; C18-C19-C20-F21 52°, 0.00
- 2: C2-C3-O4-C5 73°; C3-O4-C5-C6 96°; O4-C5-C6-C7 49°; C18-C19-C20-F21 -48°, 2.22
- 3: C2-C3-O4-C5 49°; C3-O4-C5-C6 140°; O4-C5-C6-C7 85°; C18-C19-C20-F21 43°, 2.59
- 4: C2-C3-O4-C5 43°; C3-O4-C5-C6 -91°; O4-C5-C6-C7 148°; C18-C19-C20-F21 -57°, 2.62
- 5: C2-C3-O4-C5 47°; C3-O4-C5-C6 -174°; O4-C5-C6-C7 56°; C18-C19-C20-F21 -58°, 2.69

C#C[C@@]1(Oc2ccc(O)c(C)c2)CCNC[C@H]1Br

- 1: C2-C3-O4-C5 53°; C3-O4-C5-C6 93°; C7-C8-O9-H22 0°; C2 on C3 axial; O4 on C3 equatorial; Br18 on C17 equatorial, 0.00
- 2: C2-C3-O4-C5 78°; C3-O4-C5-C6 -41°; C7-C8-O9-H22 -1°; C2 on C3 equatorial; O4 on C3 axial; Br18 on C17 axial, 0.02
- 3: C2-C3-O4-C5 50°; C3-O4-C5-C6 93°; C7-C8-O9-H22 179°; C2 on C3 axial; O4 on C3 equatorial; Br18 on C17 equatorial, 0.09
- 4: C2-C3-O4-C5 43°; C3-O4-C5-C6 90°; C7-C8-O9-H22 179°; C2 on C3 axial; O4 on C3 equatorial; Br18 on C17 equatorial, 0.16
- 5: C2-C3-O4-C5 -72°; C3-O4-C5-C6 31°; C7-C8-O9-H22 179°; C2 on C3 equatorial; O4 on C3 axial; Br18 on C17 axial, 0.21

C#C[C@@]1([P@@](C)[C@@H](C)C#N)C[C@@H]2CCN(C)C[C@@H]2[C@@H]1[Si](C)(C)C

- 1: C2-C3-P4-C5 -25°; C3-P4-C6-C7 -178°; C17-C18-Si19-C20 53°, 0.00
- 2: C2-C3-P4-C5 -33°; C3-P4-C6-C7 -42°; C17-C18-Si19-C20 55°, 1.25
- 3: C2-C3-P4-C5 -37°; C3-P4-C6-C7 -47°; C17-C18-Si19-C20 55°, 1.84
- 4: C2-C3-P4-C5 -41°; C3-P4-C6-C7 107°; C17-C18-Si19-C20 170°, 1.93
- 5: C2-C3-P4-C5 -50°; C3-P4-C6-C7 70°; C17-C18-Si19-C20 -61°, 2.06

C#C[C@@]1([P@@](C)[C@@H](C)C#N)C[C@@H]2CCN(C)C[C@@H]2[C@H]1[Si](C)(C)C

- 1: C2-C3-P4-C5 -52°; C3-P4-C6-C7 157°; C17-C18-Si19-C20 54°; C10 on C11 axial; C15 on N14 axial; C18 on C17 equatorial, 0.00
- 2: C2-C3-P4-C5 66°; C3-P4-C6-C7 164°; C17-C18-Si19-C20 -66°; C10 on C11 axial; C15 on N14 axial; C18 on C17 equatorial, 0.76
- 3: C2-C3-P4-C5 62°; C3-P4-C6-C7 160°; C17-C18-Si19-C20 -66°, 3.02
- 4: C2-C3-P4-C5 -174°; C3-P4-C6-C7 163°; C17-C18-Si19-C20 50°, 3.22

C#C[C@@]1([P@@](C)[C@@H](C)C#N)C[C@H]2CCN(C)C[C@H]2[C@H]1[Si](C)(C)C

- 1: C2-C3-P4-C5 -65°; C3-P4-C6-C7 67°; C17-C18-Si19-C20 -171°; C10 on C11 axial; C15 on N14 equatorial; C18 on C17 equatorial, 0.00
- 2: C2-C3-P4-C5 -59°; C3-P4-C6-C7 151°; C17-C18-Si19-C20 -55°; C10 on C11 axial; C15 on N14 equatorial; C18 on C17 equatorial, 0.10
- 3: C2-C3-P4-C5 60°; C3-P4-C6-C7 86°; C17-C18-Si19-C20 62°; C10 on C11 axial; C15 on N14 equatorial; C18 on C17 equatorial, 1.91
- 4: C2-C3-P4-C5 -36°; C3-P4-C6-C7 -41°; C17-C18-Si19-C20 -169°; C10 on C11 axial; C15 on N14 equatorial; C18 on C17 equatorial, 2.79